Enthalpies of isomers (computed, gas phase, 298.15 K)

**C8H10N2 (±1.9 kJ/mol)**

| isomer | ΔH relative to the lowest isomer listed (kJ/mol) |
| --- | --- |
| Nc1ccc(C2CC2)cn1 | 0 |
| C=Cc1ccc(CN)nc1 | 5 |
| C=Cc1ccc(CN)cn1 | 6 |

**C8H17NO (±0.8 kJ/mol)**

| isomer | ΔH relative to the lowest isomer listed (kJ/mol) |
| --- | --- |
| CN[C@H]1CCC[C@@H]1CCO | 0 |
| CN[C@H]1CCC[C@H]1CCO | 9 |

**C6H10FNO (±0.8 kJ/mol)**

| isomer | ΔH relative to the lowest isomer listed (kJ/mol) |
| --- | --- |
| NC(=O)[C@H]1CC[C@@H]1CF | 0 |
| NC(=O)[C@H]1CC[C@H]1CF | 5 |

**C4H7ClN2O (±1.5 kJ/mol)**

| isomer | ΔH relative to the lowest isomer listed (kJ/mol) |
| --- | --- |
| CC(=O)NC(=N)CCl | 0 |
| C=CNC(=O)NCCl | 26 |
| N#C[C@](N)(O)CCCl | 66 |
| N#C[C@](N)(CO)CCl | 77 |
| NC/C=N/C(=O)CCl | 97 |

**C16H24N2O (±1.2 kJ/mol)**

| isomer | ΔH relative to the lowest isomer listed (kJ/mol) |
| --- | --- |
| C#C[C@H]1[C@H]2CCN[C@@H]2[C@@]2(C)CCCC[C@H]2N1C(C)=O | 0 |
| C#C[C@H]1[C@H]2CCN[C@H]2[C@@]2(C)CCCC[C@H]2N1C(C)=O | 22 |
| C#C[C@H]1[C@H]2CCN[C@@H]2[C@]2(C)CCCC[C@@H]2N1C(C)=O | 32 |
| C#C[C@H]1[C@H]2CCN[C@H]2[C@]2(C)CCCC[C@H]2N1C(C)=O | 36 |

**C14H18O2 (±1.1 kJ/mol)**

| isomer | ΔH relative to the lowest isomer listed (kJ/mol) |
| --- | --- |
| C=C[C@H](O)C[C@H](C=C)c1ccc(OC)cc1 | 0 |
| C=C[C@H](O)C[C@@H](C=C)c1ccc(OC)cc1 | 2 |

**C8H14S2 (±0.8 kJ/mol)**

| isomer | ΔH relative to the lowest isomer listed (kJ/mol) |
| --- | --- |
| C1CS[C@H]2CCSC[C@@H]2C1 | 0 |
| C1CS[C@H]2CCSC[C@H]2C1 | 25 |

**C12H11F3N2O3S2 (±4 kJ/mol)**

| isomer | ΔH relative to the lowest isomer listed (kJ/mol) |
| --- | --- |
| CSc1csc(OC(F)(F)F)c1OCc1ccn(C(N)=O)c1 | 0 |
| CN[C@H]1c2sc(OC(F)(F)F)cc2[C@@H]1S(=O)(=O)c1cc[nH]c1 | 188 |